Bond strengths (calculated, gas phase, 298.15 K, some bonds left out, ±0.5 kcal/mol)

COCC(N)O:

{"bond": "C-O", "radicals_formed": "[CH3] + NC(O)C[O]", "bond_dissociation_enthalpy_kcal_per_mol": 84.0}
{"bond": "C-C", "radicals_formed": "[CH2]OC + N[CH]O", "bond_dissociation_enthalpy_kcal_per_mol": 85.3}
{"bond": "C-O", "radicals_formed": "C[O] + [CH2]C(N)O", "bond_dissociation_enthalpy_kcal_per_mol": 88.1}
{"bond": "C-N", "radicals_formed": "COC[CH]O + [NH2]", "bond_dissociation_enthalpy_kcal_per_mol": 88.9}
{"bond": "C-H", "radicals_formed": "COC[C](N)O + [H]", "bond_dissociation_enthalpy_kcal_per_mol": 94.4}
{"bond": "C-O", "radicals_formed": "COC[CH]N + [OH]", "bond_dissociation_enthalpy_kcal_per_mol": 95.0}
{"bond": "C-H", "radicals_formed": "[CH2]OCC(N)O + [H]", "bond_dissociation_enthalpy_kcal_per_mol": 96.8}
{"bond": "C-H", "radicals_formed": "CO[CH]C(N)O + [H]", "bond_dissociation_enthalpy_kcal_per_mol": 96.8}
{"bond": "N-H", "radicals_formed": "COCC([NH])O + [H]", "bond_dissociation_enthalpy_kcal_per_mol": 102.5}
{"bond": "O-H", "radicals_formed": "COCC(N)[O] + [H]", "bond_dissociation_enthalpy_kcal_per_mol": 108.6}

COCCC(C)N:

{"bond": "C-C", "radicals_formed": "COCC[CH]N + [CH3]", "bond_dissociation_enthalpy_kcal_per_mol": 81.9}
{"bond": "C-O", "radicals_formed": "[CH3] + CC(N)CC[O]", "bond_dissociation_enthalpy_kcal_per_mol": 83.2}
{"bond": "C-C", "radicals_formed": "[CH2]COC + C[CH]N", "bond_dissociation_enthalpy_kcal_per_mol": 83.5}
{"bond": "C-O", "radicals_formed": "C[O] + [CH2]CC(C)N", "bond_dissociation_enthalpy_kcal_per_mol": 85.6}
{"bond": "C-N", "radicals_formed": "C[CH]CCOC + [NH2]", "bond_dissociation_enthalpy_kcal_per_mol": 86.3}
{"bond": "C-C", "radicals_formed": "[CH2]OC + [CH2]C(C)N", "bond_dissociation_enthalpy_kcal_per_mol": 87.3}
{"bond": "C-H", "radicals_formed": "COCC[C](C)N + [H]", "bond_dissociation_enthalpy_kcal_per_mol": 91.0}
{"bond": "C-H", "radicals_formed": "CO[CH]CC(C)N + [H]", "bond_dissociation_enthalpy_kcal_per_mol": 94.6}
{"bond": "C-H", "radicals_formed": "[CH2]OCCC(C)N + [H]", "bond_dissociation_enthalpy_kcal_per_mol": 96.0}
{"bond": "N-H", "radicals_formed": "COCCC(C)[NH] + [H]", "bond_dissociation_enthalpy_kcal_per_mol": 99.9}
{"bond": "C-H", "radicals_formed": "COC[CH]C(C)N + [H]", "bond_dissociation_enthalpy_kcal_per_mol": 101.0}
{"bond": "C-H", "radicals_formed": "[CH2]C(N)CCOC + [H]", "bond_dissociation_enthalpy_kcal_per_mol": 102.0}

CS(=O)(=O)CC(N)CN:

{"bond": "C-S", "radicals_formed": "[CH3] + NCC(N)C[S](=O)=O", "bond_dissociation_enthalpy_kcal_per_mol": 71.9}
{"bond": "C-S", "radicals_formed": "C[S](=O)=O + [CH2]C(N)CN", "bond_dissociation_enthalpy_kcal_per_mol": 73.9}
{"bond": "C-C", "radicals_formed": "CS(=O)(=O)C[CH]N + [CH2]N", "bond_dissociation_enthalpy_kcal_per_mol": 73.9}
{"bond": "C-N", "radicals_formed": "CS(=O)(=O)C[CH]CN + [NH2]", "bond_dissociation_enthalpy_kcal_per_mol": 85.9}
{"bond": "C-C", "radicals_formed": "[CH2]S(C)(=O)=O + N[CH]CN", "bond_dissociation_enthalpy_kcal_per_mol": 86.6}
{"bond": "C-H", "radicals_formed": "CS(=O)(=O)C[C](N)CN + [H]", "bond_dissociation_enthalpy_kcal_per_mol": 88.5}
{"bond": "C-N", "radicals_formed": "[CH2]C(N)CS(C)(=O)=O + [NH2]", "bond_dissociation_enthalpy_kcal_per_mol": 88.8}
{"bond": "C-H", "radicals_formed": "CS(=O)(=O)CC(N)[CH]N + [H]", "bond_dissociation_enthalpy_kcal_per_mol": 91.5}
{"bond": "N-H", "radicals_formed": "CS(=O)(=O)CC(N)C[NH] + [H]", "bond_dissociation_enthalpy_kcal_per_mol": 101.2}
{"bond": "C-H", "radicals_formed": "CS(=O)(=O)[CH]C(N)CN + [H]", "bond_dissociation_enthalpy_kcal_per_mol": 101.6}
{"bond": "N-H", "radicals_formed": "CS(=O)(=O)CC([NH])CN + [H]", "bond_dissociation_enthalpy_kcal_per_mol": 101.8}

CSC(N)CCC(=O)O:

{"bond": "C-S", "radicals_formed": "C[S] + N[CH]CCC(=O)O", "bond_dissociation_enthalpy_kcal_per_mol": 66.6}
{"bond": "C-S", "radicals_formed": "[CH3] + NC([S])CCC(=O)O", "bond_dissociation_enthalpy_kcal_per_mol": 73.1}
{"bond": "C-N", "radicals_formed": "CS[CH]CCC(=O)O + [NH2]", "bond_dissociation_enthalpy_kcal_per_mol": 80.8}
{"bond": "C-C", "radicals_formed": "CS[CH]N + [CH2]CC(=O)O", "bond_dissociation_enthalpy_kcal_per_mol": 80.8}
{"bond": "C-C", "radicals_formed": "[CH2]C(N)SC + [CH2]C(=O)O", "bond_dissociation_enthalpy_kcal_per_mol": 86.0}
{"bond": "C-H", "radicals_formed": "CS[C](N)CCC(=O)O + [H]", "bond_dissociation_enthalpy_kcal_per_mol": 87.8}
{"bond": "C-H", "radicals_formed": "[CH2]SC(N)CCC(=O)O + [H]", "bond_dissociation_enthalpy_kcal_per_mol": 92.7}
{"bond": "C-H", "radicals_formed": "CSC(N)C[CH]C(=O)O + [H]", "bond_dissociation_enthalpy_kcal_per_mol": 93.3}
{"bond": "C-C", "radicals_formed": "[CH2]CC(N)SC + O=[C]O", "bond_dissociation_enthalpy_kcal_per_mol": 93.7}
{"bond": "C-H", "radicals_formed": "CSC(N)[CH]CC(=O)O + [H]", "bond_dissociation_enthalpy_kcal_per_mol": 98.6}
{"bond": "N-H", "radicals_formed": "CSC([NH])CCC(=O)O + [H]", "bond_dissociation_enthalpy_kcal_per_mol": 99.8}
{"bond": "C-O", "radicals_formed": "CSC(N)CC[C]=O + [OH]", "bond_dissociation_enthalpy_kcal_per_mol": 109.2}
{"bond": "O-H", "radicals_formed": "CSC(N)CCC([O])=O + [H]", "bond_dissociation_enthalpy_kcal_per_mol": 110.0}

CSC(N)CCC(C)=O:

{"bond": "C-S", "radicals_formed": "C[S] + CC(=O)CC[CH]N", "bond_dissociation_enthalpy_kcal_per_mol": 67.6}
{"bond": "C-S", "radicals_formed": "[CH3] + CC(=O)CCC(N)[S]", "bond_dissociation_enthalpy_kcal_per_mol": 74.0}
{"bond": "C-C", "radicals_formed": "CS[CH]N + [CH2]CC(C)=O", "bond_dissociation_enthalpy_kcal_per_mol": 82.0}
{"bond": "C-N", "radicals_formed": "CS[CH]CCC(C)=O + [NH2]", "bond_dissociation_enthalpy_kcal_per_mol": 82.0}
{"bond": "C-C", "radicals_formed": "[CH2]C(N)SC + [CH2]C(C)=O", "bond_dissociation_enthalpy_kcal_per_mol": 85.2}
{"bond": "C-C", "radicals_formed": "CSC(N)CC[C]=O + [CH3]", "bond_dissociation_enthalpy_kcal_per_mol": 85.6}
{"bond": "C-C", "radicals_formed": "[CH2]CC(N)SC + C[C]=O", "bond_dissociation_enthalpy_kcal_per_mol": 85.6}
{"bond": "C-H", "radicals_formed": "CS[C](N)CCC(C)=O + [H]", "bond_dissociation_enthalpy_kcal_per_mol": 88.7}
{"bond": "C-H", "radicals_formed": "CSC(N)C[CH]C(C)=O + [H]", "bond_dissociation_enthalpy_kcal_per_mol": 92.0}
{"bond": "C-H", "radicals_formed": "[CH2]SC(N)CCC(C)=O + [H]", "bond_dissociation_enthalpy_kcal_per_mol": 94.1}
{"bond": "C-H", "radicals_formed": "[CH2]C(=O)CCC(N)SC + [H]", "bond_dissociation_enthalpy_kcal_per_mol": 96.6}
{"bond": "C-H", "radicals_formed": "CSC(N)[CH]CC(C)=O + [H]", "bond_dissociation_enthalpy_kcal_per_mol": 98.8}
{"bond": "N-H", "radicals_formed": "CSC([NH])CCC(C)=O + [H]", "bond_dissociation_enthalpy_kcal_per_mol": 100.5}

CSCC(N)CC(C)=O:

{"bond": "C-S", "radicals_formed": "[CH3] + CC(=O)CC(N)C[S]", "bond_dissociation_enthalpy_kcal_per_mol": 73.8}
{"bond": "C-S", "radicals_formed": "C[S] + [CH2]C(N)CC(C)=O", "bond_dissociation_enthalpy_kcal_per_mol": 74.5}
{"bond": "C-C", "radicals_formed": "[CH2]SC + CC(=O)C[CH]N", "bond_dissociation_enthalpy_kcal_per_mol": 76.2}
{"bond": "C-C", "radicals_formed": "CSC[CH]N + [CH2]C(C)=O", "bond_dissociation_enthalpy_kcal_per_mol": 77.2}
{"bond": "C-C", "radicals_formed": "CSCC(N)C[C]=O + [CH3]", "bond_dissociation_enthalpy_kcal_per_mol": 85.2}
{"bond": "C-C", "radicals_formed": "[CH2]C(N)CSC + C[C]=O", "bond_dissociation_enthalpy_kcal_per_mol": 85.3}
{"bond": "C-N", "radicals_formed": "CSC[CH]CC(C)=O + [NH2]", "bond_dissociation_enthalpy_kcal_per_mol": 86.0}
{"bond": "C-H", "radicals_formed": "CSC[C](N)CC(C)=O + [H]", "bond_dissociation_enthalpy_kcal_per_mol": 89.9}
{"bond": "C-H", "radicals_formed": "CSCC(N)[CH]C(C)=O + [H]", "bond_dissociation_enthalpy_kcal_per_mol": 93.3}
{"bond": "C-H", "radicals_formed": "[CH2]SCC(N)CC(C)=O + [H]", "bond_dissociation_enthalpy_kcal_per_mol": 93.8}
{"bond": "C-H", "radicals_formed": "CS[CH]C(N)CC(C)=O + [H]", "bond_dissociation_enthalpy_kcal_per_mol": 95.8}
{"bond": "C-H", "radicals_formed": "[CH2]C(=O)CC(N)CSC + [H]", "bond_dissociation_enthalpy_kcal_per_mol": 97.6}
{"bond": "N-H", "radicals_formed": "CSCC([NH])CC(C)=O + [H]", "bond_dissociation_enthalpy_kcal_per_mol": 101.8}